**Isomers, computed (gas phase, 298.15 K, ±0.3 kcal/mol)**

C8H9N5O10S

isomer: enthalpy above the lowest of these (kcal/mol)
- NS(=O)(=O)[C@@H](/C=N\O)OC(=O)c1nc(NO)c(C(=O)NC(=O)O)o1: 5.3
- NS(=O)(=O)[C@@H](/C=N/O)OC(=O)c1nc(NO)c(C(=O)NC(=O)O)o1: 0.0

C3H5FN2O2

- O=[N+]([O-])[C@@H]1C[N@]1CF: 4.8
- O=[N+]([O-])[C@@H]1C[N@@]1CF: 0.0